# Reaction energies (computed, isolated molecules, 298.15 K, ±3 kJ/mol)

| reaction | type | reaction enthalpy (kJ/mol) |
| --- | --- | --- |
| CC(=O)OCN(C=O)CCO + OO -> CC(=O)OCN(CCO)C(=O)O + O | oxidation of the C(=O)-H group with hydrogen peroxide | -345.0 |
| CC(=O)OCN(C=O)Cc1ccncc1 + C -> CC(=O)OCN(C)C=O + Cc1ccncc1 | exchange of groups with methane | 21.0 |
| CC(C)(C)CN(C=O)CCC#N + C -> CC#N + CCN(C=O)CC(C)(C)C | exchange of groups with methane | 11.6 |
| CC(C)(C)CN(C=O)CCC(=O)O + ClCl -> CC(C)(CCl)CN(C=O)CCC(=O)O + Cl | chlorination of a saturated carbon | -117.2 |
| CC(C)(C)CN(C=O)C[SiH3] + OO -> CC(C)(C)CN(C[SiH3])C(=O)O + O | oxidation of the C(=O)-H group with hydrogen peroxide | -341.6 |
| CC(C)(C)CN(C=O)Cc1ccncc1 + ClCl -> CC(C)(C)C(Cl)N(C=O)Cc1ccncc1 + Cl | chlorination of a saturated carbon | -122.7 |
| CC(C)CN(C)C=O + C -> CCC + CCN(C)C=O | exchange of groups with methane | 20.6 |
| CC(C)CN(C=O)CO -> CC(C)CN(C=O)C=O + [H][H] | loss of hydrogen from the alcohol | 34.6 |